Bonds broken and formed (calculated, isolated molecules, 298.15 K, bond dissociation enthalpies in kJ/mol, machine-learned potential, ±2 kJ/mol)

CC(C)(C)C1CCN(N)CC1 + hydrogen fluoride (F) -> NF + CC(C)(C)C1CCNCC1
Broken: N-N in CC(C)(C)C1CCN(N)CC1 269.1, F-H in hydrogen fluoride (F) 570.3
Formed: N-F in NF 291.8, N-H in CC(C)(C)C1CCNCC1 395.3
ΔH = 839.4 - 687.1 = 152.3 kJ/mol